Bond strengths, computed (gas phase, 298.15 K, some bonds left out, from a machine-learned potential, ±0.03 eV):

CC(=O)NCCCCCNC(C)=O

bond	radicals formed	bond dissociation enthalpy (eV)
C-C	methyl radical, [CH3] + CC(=O)NCCCCCN[C]=O	3.825
C-N	acetyl radical, C[C]=O + CC(=O)NCCCCC[NH]	4.237
C-N	CC([NH])=O + [CH2]CCCCNC(C)=O	4.272
C-C	[CH2]NC(C)=O + [CH2]CCCNC(C)=O	3.727
C-C	[CH2]CNC(C)=O + [CH2]CCNC(C)=O	4.012
C-H	[CH2]C(=O)NCCCCCNC(C)=O + hydrogen atom, [H]	4.283
N-H	CC(=O)[N]CCCCCNC(C)=O + hydrogen atom, [H]	4.780
C-H	CC(=O)N[CH]CCCCNC(C)=O + hydrogen atom, [H]	4.048
C-H	CC(=O)NC[CH]CCCNC(C)=O + hydrogen atom, [H]	4.189
C-H	CC(=O)NCC[CH]CCNC(C)=O + hydrogen atom, [H]	4.196

C#CC1C([N+](=O)[O-])Cc2ncsc2CCN1C#C

bond	radicals formed	bond dissociation enthalpy (eV)
C-C	[C]#C + C#CN1[CH]C([N+](=O)[O-])Cc2ncsc2CC1	5.072
C-N	C#CC1[N]CCc2scnc2CC1[N+](=O)[O-] + [C]#C	4.995
C-H	[C]#CC1C([N+](=O)[O-])Cc2ncsc2CCN1C#C + hydrogen atom, [H]	5.786
C-H	C#C[C]1C([N+](=O)[O-])Cc2ncsc2CCN1C#C + hydrogen atom, [H]	3.583
C-H	C#CC1[C]([N+](=O)[O-])Cc2ncsc2CCN1C#C + hydrogen atom, [H]	4.148
C-H	C#CC1C([N+](=O)[O-])[CH]c2ncsc2CCN1C#C + hydrogen atom, [H]	4.021
C-H	C#CC1C([N+](=O)[O-])Cc2n[c]sc2CCN1C#C + hydrogen atom, [H]	4.838
C-H	C#CC1C([N+](=O)[O-])Cc2ncsc2[CH]CN1C#C + hydrogen atom, [H]	3.923
C-H	C#CC1C([N+](=O)[O-])Cc2ncsc2C[CH]N1C#C + hydrogen atom, [H]	4.135
C-H	[C]#CN1CCc2scnc2CC([N+](=O)[O-])C1C#C + hydrogen atom, [H]	5.065

Cc1sc(OC(NN)(NN)n2cc(Br)nn2)cc1CC#N

bond	radicals formed	bond dissociation enthalpy (eV)
C-C	methyl radical, [CH3] + N#CCc1[c]sc(OC(NN)(NN)n2cc(Br)nn2)c1	4.714
C-O	Cc1sc([O])cc1CC#N + NN[C](NN)n1cc(Br)nn1	2.197
C-N	Cc1sc(O[C](NN)n2cc(Br)nn2)cc1CC#N + [NH]N	3.137
N-N	Cc1sc(OC([NH])(NN)n2cc(Br)nn2)cc1CC#N + amino radical, [NH2]	3.076
C-N	Cc1sc(O[C](NN)NN)cc1CC#N + BrC1=C[N]N=N1	4.022
C-Br	Cc1sc(OC(NN)(NN)n2c[c]nn2)cc1CC#N + bromine atom, [Br]	3.713
C-C	Cc1[c]cc(OC(NN)(NN)n2cc(Br)nn2)s1 + [CH2]C#N	4.225
C-C	[CH2]c1cc(OC(NN)(NN)n2cc(Br)nn2)sc1C + [C]#N	4.622
C-H	[CH2]c1sc(OC(NN)(NN)n2cc(Br)nn2)cc1CC#N + hydrogen atom, [H]	3.873
N-H	Cc1sc(OC([N]N)(NN)n2cc(Br)nn2)cc1CC#N + hydrogen atom, [H]	3.653
N-H	Cc1sc(OC(N[NH])(NN)n2cc(Br)nn2)cc1CC#N + hydrogen atom, [H]	3.802
C-H	Cc1sc(OC(NN)(NN)n2[c]c(Br)nn2)cc1CC#N + hydrogen atom, [H]	5.357
C-H	Cc1sc(OC(NN)(NN)n2cc(Br)nn2)[c]c1CC#N + hydrogen atom, [H]	4.998
C-H	Cc1sc(OC(NN)(NN)n2cc(Br)nn2)cc1[CH]C#N + hydrogen atom, [H]	3.541